## Conformers (calculated, isolated molecules, atoms numbered as in the SMILES, hydrogens last, machine-learned potential, ±0.4 kJ/mol)

### N[C@@H](Br)Oc1scc2ccncc12

conformer: shape | ΔE (kJ/mol)
1: H14-N1-C2-Br3 63°; N1-C2-O4-C5 -48°; C2-O4-C5-S6 -93° | 0.00
2: H14-N1-C2-Br3 59°; N1-C2-O4-C5 165°; C2-O4-C5-S6 -4° | 1.27
3: H14-N1-C2-Br3 68°; N1-C2-O4-C5 79°; C2-O4-C5-S6 -43° | 4.53
4: H14-N1-C2-Br3 -60°; N1-C2-O4-C5 164°; C2-O4-C5-S6 103° | 4.93
5: H14-N1-C2-Br3 -61°; N1-C2-O4-C5 166°; C2-O4-C5-S6 -6° | 6.18

### O=C(CCOc1ccco1)Oc1ccc2ccccc2c1

1: O1-C2-C3-C4 72°; C2-C3-C4-O5 73°; C3-C4-O5-C6 -93°; C4-O5-C6-C7 -4°; O1-C2-O11-C12 -4° | 0.00
2: O1-C2-C3-C4 33°; C2-C3-C4-O5 70°; C3-C4-O5-C6 -177°; C4-O5-C6-C7 0°; O1-C2-O11-C12 -1° | 1.75
3: O1-C2-C3-C4 134°; C2-C3-C4-O5 -59°; C3-C4-O5-C6 177°; C4-O5-C6-C7 0°; O1-C2-O11-C12 -4° | 1.92
4: O1-C2-C3-C4 2°; C2-C3-C4-O5 179°; C3-C4-O5-C6 -180°; C4-O5-C6-C7 0°; O1-C2-O11-C12 0° | 2.14
5: O1-C2-C3-C4 75°; C2-C3-C4-O5 52°; C3-C4-O5-C6 73°; C4-O5-C6-C7 13°; O1-C2-O11-C12 -6° | 4.43

### O=C(O)N(O)[C@@]1(OC2CCCC2)COC[C@@H](CCO)C1

1: O1-C2-O3-H21 -177°; O1-C2-N4-O5 12°; C2-N4-O5-H22 -7°; C2-N4-C6-O7 64°; N4-C6-O7-C8 71°; N4 on C6 equatorial; O7 on C6 axial; C17 on C16 equatorial; hydrogen bond O3-H···O7 1.75 Å; hydrogen bond O5-H···O1 1.85 Å | 0.00
2: O1-C2-O3-H21 -177°; O1-C2-N4-O5 12°; C2-N4-O5-H22 -6°; C2-N4-C6-O7 61°; N4-C6-O7-C8 92°; N4 on C6 equatorial; O7 on C6 axial; C17 on C16 equatorial; hydrogen bond O3-H···O7 1.71 Å; hydrogen bond O5-H···O1 1.85 Å | 4.35
3: O1-C2-O3-H21 -180°; O1-C2-N4-O5 168°; C2-N4-O5-H22 -98°; C2-N4-C6-O7 84°; N4-C6-O7-C8 -81°; N4 on C6 equatorial; O7 on C6 axial; C17 on C16 equatorial; hydrogen bond O3-H···O5 1.87 Å; hydrogen bond O5-H···O7 2.09 Å | 12.83
4: O1-C2-O3-H21 1°; O1-C2-N4-O5 -7°; C2-N4-O5-H22 2°; C2-N4-C6-O7 43°; N4-C6-O7-C8 85°; N4 on C6 equatorial; O7 on C6 axial; C17 on C16 equatorial; hydrogen bond O5-H···O1 1.88 Å | 14.84
5: O1-C2-O3-H21 0°; O1-C2-N4-O5 7°; C2-N4-O5-H22 -5°; C2-N4-C6-O7 -42°; N4-C6-O7-C8 -61°; N4 on C6 equatorial; O7 on C6 axial; C17 on C16 equatorial; hydrogen bond O5-H···O1 1.87 Å | 17.25

### O=C(Oc1ccnnc1)[C@@H]1C[C@H]2C[C@H]21

1: O1-C2-O3-C4 0°; C2-O3-C4-C5 38°; O1-C2-C10-C11 92° | 0.00
2: O1-C2-O3-C4 -6°; C2-O3-C4-C5 133°; O1-C2-C10-C11 93° | 1.69
3: O1-C2-O3-C4 3°; C2-O3-C4-C5 -131°; O1-C2-C10-C11 6° | 1.70
4: O1-C2-O3-C4 0°; C2-O3-C4-C5 133°; O1-C2-C10-C11 -109° | 4.79

### O=C(OCc1ccc(F)cc1)OCC1CCC1

1: O1-C2-O3-C4 5°; C2-O3-C4-C5 82°; O3-C4-C5-C6 81°; O1-C2-O12-C13 -6°; C2-O12-C13-C14 -91° | 0.00
2: O1-C2-O3-C4 -5°; C2-O3-C4-C5 -82°; O3-C4-C5-C6 98°; O1-C2-O12-C13 3°; C2-O12-C13-C14 81° | 0.08
3: O1-C2-O3-C4 5°; C2-O3-C4-C5 83°; O3-C4-C5-C6 80°; O1-C2-O12-C13 1°; C2-O12-C13-C14 -177° | 0.82
4: O1-C2-O3-C4 -5°; C2-O3-C4-C5 -84°; O3-C4-C5-C6 -82°; O1-C2-O12-C13 -2°; C2-O12-C13-C14 -83° | 0.91
5: O1-C2-O3-C4 5°; C2-O3-C4-C5 83°; O3-C4-C5-C6 82°; O1-C2-O12-C13 2°; C2-O12-C13-C14 101° | 1.62

### C=C[C@@H](c1cncn1CS(=O)(=O)N[P@@](C)CCCO)S(=O)(=O)NC

1: C1-C2-C3-C4 118°; C2-C3-C4-C5 27°; C7-N8-C9-S10 -97°; N8-C9-S10-O11 69°; C9-S10-N13-P14 63°; hydrogen bond O19-H···O21 1.97 Å | 0.00
2: C1-C2-C3-C4 132°; C2-C3-C4-C5 26°; C7-N8-C9-S10 -95°; N8-C9-S10-O11 169°; C9-S10-N13-P14 147°; hydrogen bond O19-H···O12 2.20 Å | 6.77
3: C1-C2-C3-C4 118°; C2-C3-C4-C5 9°; C7-N8-C9-S10 69°; N8-C9-S10-O11 30°; C9-S10-N13-P14 154°; hydrogen bond N13-H···O22 1.96 Å; hydrogen bond O19-H···O11 2.00 Å; hydrogen bond N23-H···O11 2.02 Å | 10.56
4: C1-C2-C3-C4 -83°; C2-C3-C4-C5 29°; C7-N8-C9-S10 -96°; N8-C9-S10-O11 -63°; C9-S10-N13-P14 72° | 14.89
5: C1-C2-C3-C4 -3°; C2-C3-C4-C5 77°; C7-N8-C9-S10 94°; N8-C9-S10-O11 60°; C9-S10-N13-P14 -71° | 17.25